**Enthalpies of isomers of C10H15NO4, computed (gas phase, 298.15 K, machine-learned potential, ±1 kJ/mol)**

isomer	enthalpy above the lowest of these (kJ/mol)
COC(=O)[C@@H]1C(=O)NC(=O)[C@H]1C(C)(C)C	0.0
COC(=O)[C@@H]1C(=O)NC(=O)[C@@H]1C(C)(C)C	18.4